# Tautomeric equilibria (calculated, isolated molecules, 298.15 K, ±1.9 kJ/mol)

tautomer A: tautomer B | ΔH (A to B) (kJ/mol) | ΔG (A to B) (kJ/mol)
- COc1ccc(C(F)(F)F)cc1S: COC1C=CC(C(F)(F)F)=CC1=S | 144 | 144
- C=CCOC=CNC(C)=O: C=CCOC=CNC(=C)O | 107 | 106
- C=CCOC=CNC(C)=O: C=CCOC=CN=C(C)O | 54 | 54